Conformers (calculated, gas phase, atoms numbered as in the SMILES, hydrogens last, from a machine-learned potential, ±0.1 kcal/mol):

Cc1ccc(/C=C/[C@H]2C[C@@H]2C(C)(C)C)cc1:

conformer: shape | ΔE (kcal/mol)
1: C4-C5-C6-C7 8°; C6-C7-C8-C9 148°; C9-C10-C11-C12 -153° | 0.00
2: C4-C5-C6-C7 -12°; C6-C7-C8-C9 144°; C9-C10-C11-C12 -160° | 0.00
3: C4-C5-C6-C7 -163°; C6-C7-C8-C9 18°; C9-C10-C11-C12 -31° | 1.16
4: C4-C5-C6-C7 5°; C6-C7-C8-C9 16°; C9-C10-C11-C12 -155° | 1.16

Cc1ccc(/C=C\[C@H]2C[C@H]2C(C)(C)C)cc1:

1: C4-C5-C6-C7 29°; C6-C7-C8-C9 172°; C9-C10-C11-C12 -93° | 0.00
2: C4-C5-C6-C7 -155°; C6-C7-C8-C9 173°; C9-C10-C11-C12 150° | 0.01
3: C4-C5-C6-C7 -156°; C6-C7-C8-C9 174°; C9-C10-C11-C12 -92° | 0.01
4: C4-C5-C6-C7 -55°; C6-C7-C8-C9 179°; C9-C10-C11-C12 149° | 2.28

c1ccc(O[C@H]2CCc3ccncc32)cc1:

1: C3-C4-O5-C6 -180°; C4-O5-C6-C7 77° | 0.00
2: C3-C4-O5-C6 -180°; C4-O5-C6-C7 77° | 0.45
3: C3-C4-O5-C6 -170°; C4-O5-C6-C7 156° | 0.46
4: C3-C4-O5-C6 -12°; C4-O5-C6-C7 171° | 0.62

FC[C@]12CC[C@H](F)C[C@@H]1C2:

1: F1-C2-C3-C4 -84°; C2 on C3 axial; C10 on C3 equatorial; F7 on C6 equatorial; C10 on C9 equatorial | 0.00
2: F1-C2-C3-C4 40°; C2 on C3 axial; C10 on C3 equatorial; F7 on C6 equatorial; C10 on C9 equatorial | 1.40
3: F1-C2-C3-C4 165° | 2.46

FC[C@]12CC[C@@H](F)C[C@H]1C2:

conformer: shape; ΔE (kcal/mol)
1: F1-C2-C3-C4 65°; 0.00
2: F1-C2-C3-C4 180°; 0.95
3: F1-C2-C3-C4 62°; 2.72
4: F1-C2-C3-C4 175°; 3.79

COC(=O)CSCC(=O)N1CCC[C@]1(C)N:

conformer: shape | ΔE (kcal/mol)
1: C1-O2-C3-O4 -2°; O2-C3-C5-S6 -172°; C3-C5-S6-C7 59°; C5-S6-C7-C8 57°; S6-C7-C8-O9 -91°; hydrogen bond N16-H···O9 2.23 Å | 0.00
2: C1-O2-C3-O4 2°; O2-C3-C5-S6 98°; C3-C5-S6-C7 67°; C5-S6-C7-C8 66°; S6-C7-C8-O9 -4°; hydrogen bond N16-H···O9 2.24 Å | 0.74
3: C1-O2-C3-O4 -2°; O2-C3-C5-S6 -93°; C3-C5-S6-C7 -73°; C5-S6-C7-C8 163°; S6-C7-C8-O9 95°; hydrogen bond N16-H···O9 2.24 Å | 1.04
4: C1-O2-C3-O4 -6°; O2-C3-C5-S6 -86°; C3-C5-S6-C7 -63°; C5-S6-C7-C8 84°; S6-C7-C8-O9 35°; hydrogen bond N16-H···O9 2.26 Å | 1.06
5: C1-O2-C3-O4 0°; O2-C3-C5-S6 -44°; C3-C5-S6-C7 -170°; C5-S6-C7-C8 -63°; S6-C7-C8-O9 95°; hydrogen bond N16-H···O9 2.25 Å | 1.84